## Conformers, calculated (isolated molecules, atoms numbered as in the SMILES, hydrogens last, from a machine-learned potential, ±0.1 kcal/mol)

### C[C@@H](SCCB(O)O)c1n[nH]cc1[Si](C)(C)C

conformer  shape                                                                                                                     ΔE (kcal/mol)
1          C1-C2-S3-C4 78°; C2-S3-C4-C5 -168°; S3-C4-C5-B6 68°; C4-C5-B6-O7 -28°; C5-B6-O7-H26 -4°                                   0.00
2          C1-C2-S3-C4 72°; C2-S3-C4-C5 91°; S3-C4-C5-B6 -155°; C4-C5-B6-O7 -127°; C5-B6-O7-H26 2°; hydrogen bond O8-H···N10 2.00 Å  1.48
3          C1-C2-S3-C4 -179°; C2-S3-C4-C5 175°; S3-C4-C5-B6 -179°; C4-C5-B6-O7 2°; C5-B6-O7-H26 180°                                 2.68
4          C1-C2-S3-C4 51°; C2-S3-C4-C5 70°; S3-C4-C5-B6 59°; C4-C5-B6-O7 36°; C5-B6-O7-H26 -178°                                    4.89

### C#C[C@@H](CO)COc1c(Br)c(/C=N\O)c(Br)c(CC)c1S(N)(=O)=O

conformer  shape                                                                                                                       ΔE (kcal/mol)
1          C2-C3-C4-O5 -179°; C3-C4-O5-H29 62°; C2-C3-C6-O7 58°; C3-C6-O7-C8 154°; C6-O7-C8-C9 80°                                     0.00
2          C2-C3-C4-O5 -69°; C3-C4-O5-H29 166°; C2-C3-C6-O7 165°; C3-C6-O7-C8 -174°; C6-O7-C8-C9 80°                                   1.98
3          C2-C3-C4-O5 -180°; C3-C4-O5-H29 -110°; C2-C3-C6-O7 -74°; C3-C6-O7-C8 49°; C6-O7-C8-C9 56°; hydrogen bond O5-H···O23 1.94 Å  2.57
4          C2-C3-C4-O5 -56°; C3-C4-O5-H29 56°; C2-C3-C6-O7 71°; C3-C6-O7-C8 -21°; C6-O7-C8-C9 86°                                      3.45
5          C2-C3-C4-O5 -62°; C3-C4-O5-H29 -68°; C2-C3-C6-O7 174°; C3-C6-O7-C8 -167°; C6-O7-C8-C9 86°                                   5.20

### C=C[C@@H]1N[C@@H](OC(F)(F)F)C[C@H]2[C@H]1CSC[C@@H]2S(N)(=O)=O

conformer  shape                                                                                                                                                                                                                                                  ΔE (kcal/mol)
1          C1-C2-C3-N4 22°; N4-C5-O6-C7 -93°; C5-O6-C7-F8 54°; C16-C17-S18-N19 48°; C17-S18-N19-H37 -113°; C2 on C3 equatorial; O6 on C5 axial; C17 on C12 equatorial; C14 on C13 equatorial; C11 on C12 equatorial; C3 on C13 equatorial; S18 on C17 equatorial  0.00
2          C1-C2-C3-N4 -118°; N4-C5-O6-C7 -92°; C5-O6-C7-F8 -65°; C16-C17-S18-N19 -77°; C17-S18-N19-H37 -141°                                                                                                                                                     1.83
3          C1-C2-C3-N4 -118°; N4-C5-O6-C7 -92°; C5-O6-C7-F8 55°; C16-C17-S18-N19 164°; C17-S18-N19-H37 -110°                                                                                                                                                      3.24
4          C1-C2-C3-N4 -118°; N4-C5-O6-C7 -171°; C5-O6-C7-F8 160°; C16-C17-S18-N19 -78°; C17-S18-N19-H37 -140°                                                                                                                                                    3.58
5          C1-C2-C3-N4 -118°; N4-C5-O6-C7 -91°; C5-O6-C7-F8 55°; C16-C17-S18-N19 61°; C17-S18-N19-H37 -124°                                                                                                                                                       4.89

### C=C[C@@H]1N[C@@H](OC(F)(F)F)C[C@H]2[C@H]1CSC[C@H]2S(N)(=O)=O

conformer  shape                                                                                                                                                                                                                                                ΔE (kcal/mol)
1          C1-C2-C3-N4 -117°; N4-C5-O6-C7 -71°; C5-O6-C7-F8 -172°; C16-C17-S18-N19 86°; C17-S18-N19-H37 153°; C2 on C3 equatorial; O6 on C5 axial; C17 on C12 equatorial; C14 on C13 equatorial; C11 on C12 equatorial; C3 on C13 equatorial; S18 on C17 axial  0.00
2          C1-C2-C3-N4 -120°; N4-C5-O6-C7 -91°; C5-O6-C7-F8 174°; C16-C17-S18-N19 78°; C17-S18-N19-H37 -53°; C2 on C3 equatorial; O6 on C5 axial; C17 on C12 equatorial; C14 on C13 equatorial; C11 on C12 equatorial; C3 on C13 equatorial; S18 on C17 axial   0.24
3          C1-C2-C3-N4 -118°; N4-C5-O6-C7 -175°; C5-O6-C7-F8 39°; C16-C17-S18-N19 85°; C17-S18-N19-H37 153°; C2 on C3 equatorial; O6 on C5 axial; C17 on C12 equatorial; C14 on C13 equatorial; C11 on C12 equatorial; C3 on C13 equatorial; S18 on C17 axial   1.14
4          C1-C2-C3-N4 95°; N4-C5-O6-C7 -91°; C5-O6-C7-F8 174°; C16-C17-S18-N19 -27°; C17-S18-N19-H37 105°; C2 on C3 equatorial; O6 on C5 axial; C17 on C12 equatorial; C14 on C13 equatorial; C11 on C12 equatorial; C3 on C13 equatorial; S18 on C17 axial    3.81
5          C1-C2-C3-N4 101°; N4-C5-O6-C7 -91°; C5-O6-C7-F8 54°; C16-C17-S18-N19 -148°; C17-S18-N19-H37 -127°; C2 on C3 equatorial; O6 on C5 axial; C17 on C12 equatorial; C14 on C13 equatorial; C11 on C12 equatorial; C3 on C13 equatorial; S18 on C17 axial  4.27

### O=C(Cc1ccc(Cl)cc1)SCCl

conformer  shape                                                                         ΔE (kcal/mol)
1          O1-C2-C3-C4 87°; C2-C3-C4-C5 114°; O1-C2-S11-C12 -5°; C2-S11-C12-Cl13 -86°    0.00
2          O1-C2-C3-C4 -83°; C2-C3-C4-C5 70°; O1-C2-S11-C12 -1°; C2-S11-C12-Cl13 -89°    0.07
3          O1-C2-C3-C4 83°; C2-C3-C4-C5 105°; O1-C2-S11-C12 0°; C2-S11-C12-Cl13 92°      0.08
4          O1-C2-C3-C4 -84°; C2-C3-C4-C5 -114°; O1-C2-S11-C12 -1°; C2-S11-C12-Cl13 -92°  0.09
5          O1-C2-C3-C4 80°; C2-C3-C4-C5 -81°; O1-C2-S11-C12 -2°; C2-S11-C12-Cl13 179°    1.50